Computed bond dissociation enthalpies (gas phase, 298.15 K, from a machine-learned potential, ±1.9 kJ/mol):

**C=CC(C)CBr**

| bond | radicals formed | bond dissociation enthalpy (kJ/mol) |
| --- | --- | --- |
| C-H | [CH]=CC(C)CBr + hydrogen atom ([H]) | 465 |
| C-H | C=[C]C(C)CBr + hydrogen atom ([H]) | 453 |
| C-H | [CH2]C(C=C)CBr + hydrogen atom ([H]) | 428 |
| C-H | C=CC(C)[CH]Br + hydrogen atom ([H]) | 415 |
| C-C | vinyl radical ([CH]=C) + C[CH]CBr | 400 |
| C-H | C=C[C](C)CBr + hydrogen atom ([H]) | 343 |
| C-C | C=C[CH]C + [CH2]Br | 310 |
| C-C | C=C[CH]CBr + methyl radical ([CH3]) | 309 |
| C-Br | [CH2]C(C)C=C + bromine atom ([Br]) | 300 |

**C=CC(C)CC(=O)O**

| bond | radicals formed | bond dissociation enthalpy (kJ/mol) |
| --- | --- | --- |
| C-H | [CH]=CC(C)CC(=O)O + hydrogen atom ([H]) | 464 |
| O-H | C=CC(C)CC([O])=O + hydrogen atom ([H]) | 458 |
| C-O | C=CC(C)C[C]=O + hydroxyl radical ([OH]) | 457 |
| C-H | C=[C]C(C)CC(=O)O + hydrogen atom ([H]) | 451 |
| C-H | [CH2]C(C=C)CC(=O)O + hydrogen atom ([H]) | 428 |
| C-C | vinyl radical ([CH]=C) + C[CH]CC(=O)O | 414 |
| C-H | C=CC(C)[CH]C(=O)O + hydrogen atom ([H]) | 396 |
| C-C | [CH2]C(C)C=C + O=[C]O | 390 |
| C-H | C=C[C](C)CC(=O)O + hydrogen atom ([H]) | 352 |
| C-C | C=C[CH]CC(=O)O + methyl radical ([CH3]) | 313 |
| C-C | C=C[CH]C + [CH2]C(=O)O | 294 |

**C=CC(C)CC(C)C**

| bond | radicals formed | bond dissociation enthalpy (kJ/mol) |
| --- | --- | --- |
| C-H | [CH]=CC(C)CC(C)C + hydrogen atom ([H]) | 464 |
| C-H | C=[C]C(C)CC(C)C + hydrogen atom ([H]) | 451 |
| C-H | [CH2]C(C=C)CC(C)C + hydrogen atom ([H]) | 427 |
| C-H | [CH2]C(C)CC(C)C=C + hydrogen atom ([H]) | 426 |
| C-H | C=CC(C)[CH]C(C)C + hydrogen atom ([H]) | 416 |
| C-C | vinyl radical ([CH]=C) + C[CH]CC(C)C | 414 |
| C-H | C=CC(C)C[C](C)C + hydrogen atom ([H]) | 404 |
| C-C | C=CC(C)C[CH]C + methyl radical ([CH3]) | 368 |
| C-C | [CH2]C(C)C=C + isopropyl radical (C[CH]C) | 368 |
| C-H | C=C[C](C)CC(C)C + hydrogen atom ([H]) | 347 |
| C-C | C=C[CH]CC(C)C + methyl radical ([CH3]) | 312 |
| C-C | C=C[CH]C + [CH2]C(C)C | 308 |

**C=CC(C)CC(N)=O**

| bond | radicals formed | bond dissociation enthalpy (kJ/mol) |
| --- | --- | --- |
| N-H | C=CC(C)CC([NH])=O + hydrogen atom ([H]) | 470 |
| C-H | [CH]=CC(C)CC(N)=O + hydrogen atom ([H]) | 464 |
| C-H | C=[C]C(C)CC(N)=O + hydrogen atom ([H]) | 450 |
| C-H | [CH2]C(C=C)CC(N)=O + hydrogen atom ([H]) | 426 |
| C-C | vinyl radical ([CH]=C) + C[CH]CC(N)=O | 414 |
| C-N | C=CC(C)C[C]=O + amino radical ([NH2]) | 412 |
| C-H | C=CC(C)[CH]C(N)=O + hydrogen atom ([H]) | 398 |
| C-C | [CH2]C(C)C=C + N[C]=O | 367 |
| C-H | C=C[C](C)CC(N)=O + hydrogen atom ([H]) | 344 |
| C-C | C=C[CH]CC(N)=O + methyl radical ([CH3]) | 311 |
| C-C | C=C[CH]C + [CH2]C(N)=O | 296 |

**C=CC(C)CC1CC1**

| bond | radicals formed | bond dissociation enthalpy (kJ/mol) |
| --- | --- | --- |
| C-H | [CH]=CC(C)CC1CC1 + hydrogen atom ([H]) | 465 |
| C-H | C=CC(C)CC1[CH]C1 + hydrogen atom ([H]) | 455 |
| C-H | C=[C]C(C)CC1CC1 + hydrogen atom ([H]) | 451 |
| C-H | C=CC(C)C[C]1CC1 + hydrogen atom ([H]) | 445 |
| C-H | [CH2]C(C=C)CC1CC1 + hydrogen atom ([H]) | 427 |
| C-C | vinyl radical ([CH]=C) + C[CH]CC1CC1 | 416 |
| C-C | [CH2]C(C)C=C + [CH]1CC1 | 414 |
| C-H | C=CC(C)[CH]C1CC1 + hydrogen atom ([H]) | 410 |
| C-H | C=C[C](C)CC1CC1 + hydrogen atom ([H]) | 350 |
| C-C | C=C[CH]CC1CC1 + methyl radical ([CH3]) | 314 |
| C-C | C=C[CH]C + [CH2]C1CC1 | 297 |

**C=CC(C)CCN**

| bond | radicals formed | bond dissociation enthalpy (kJ/mol) |
| --- | --- | --- |
| C-H | [CH]=CC(C)CCN + hydrogen atom ([H]) | 464 |
| C-H | C=[C]C(C)CCN + hydrogen atom ([H]) | 451 |
| C-H | [CH2]C(C=C)CCN + hydrogen atom ([H]) | 427 |
| C-H | C=CC(C)[CH]CN + hydrogen atom ([H]) | 417 |
| N-H | C=CC(C)CC[NH] + hydrogen atom ([H]) | 415 |
| C-C | vinyl radical ([CH]=C) + C[CH]CCN | 414 |
| C-H | C=CC(C)C[CH]N + hydrogen atom ([H]) | 386 |
| C-N | [CH2]CC(C)C=C + amino radical ([NH2]) | 357 |
| C-H | C=C[C](C)CCN + hydrogen atom ([H]) | 347 |
| C-C | [CH2]C(C)C=C + [CH2]N | 345 |
| C-C | C=C[CH]CCN + methyl radical ([CH3]) | 314 |
| C-C | C=C[CH]C + [CH2]CN | 309 |

**C=CC(C)COC(C)=O**

| bond | radicals formed | bond dissociation enthalpy (kJ/mol) |
| --- | --- | --- |
| C-H | [CH]=CC(C)COC(C)=O + hydrogen atom ([H]) | 466 |
| C-H | C=[C]C(C)COC(C)=O + hydrogen atom ([H]) | 453 |
| C-H | [CH2]C(C=C)COC(C)=O + hydrogen atom ([H]) | 427 |
| C-O | C=CC(C)C[O] + acetyl radical (C[C]=O) | 418 |
| C-C | vinyl radical ([CH]=C) + C[CH]COC(C)=O | 417 |
| C-H | [CH2]C(=O)OCC(C)C=C + hydrogen atom ([H]) | 412 |
| C-H | C=CC(C)[CH]OC(C)=O + hydrogen atom ([H]) | 412 |
| C-C | C=CC(C)CO[C]=O + methyl radical ([CH3]) | 394 |
| C-O | [CH2]C(C)C=C + CC([O])=O | 375 |
| C-H | C=C[C](C)COC(C)=O + hydrogen atom ([H]) | 352 |
| C-C | C=C[CH]COC(C)=O + methyl radical ([CH3]) | 319 |
| C-C | C=C[CH]C + [CH2]OC(C)=O | 309 |

**C=CC(C)CS(C)(=O)=O**

| bond | radicals formed | bond dissociation enthalpy (kJ/mol) |
| --- | --- | --- |
| C-H | [CH]=CC(C)CS(C)(=O)=O + hydrogen atom ([H]) | 466 |
| C-H | C=[C]C(C)CS(C)(=O)=O + hydrogen atom ([H]) | 453 |
| C-H | [CH2]S(=O)(=O)CC(C)C=C + hydrogen atom ([H]) | 436 |
| C-H | [CH2]C(C=C)CS(C)(=O)=O + hydrogen atom ([H]) | 428 |
| C-H | C=CC(C)[CH]S(C)(=O)=O + hydrogen atom ([H]) | 424 |
| C-C | vinyl radical ([CH]=C) + C[CH]CS(C)(=O)=O | 406 |
| C-H | C=C[C](C)CS(C)(=O)=O + hydrogen atom ([H]) | 342 |
| C-C | C=C[CH]C + [CH2]S(C)(=O)=O | 321 |
| C-C | C=C[CH]CS(C)(=O)=O + methyl radical ([CH3]) | 308 |
| C-S | [CH2]C(C)C=C + C[S](=O)=O | 303 |
| C-S | C=CC(C)C[S](=O)=O + methyl radical ([CH3]) | 297 |